Proton affinities (computed, isolated molecules, 298.15 K, ±0.02 eV)

C=CC1CC(N)C(=O)O1:

ion formed	atom	proton affinity (eV)
C=CC1CC([NH3+])C(=O)O1	N	9.202
C=CC1CC(N)C(=[OH+])O1	O	8.975
C=CC1CC(N)C(=O)[OH+]1	O	8.049

C=CC1CC(S)C(=O)O1:

ion formed	atom	proton affinity (eV)
C=CC1CC(S)C(=[OH+])O1	O	8.750
C=CC1CC([SH2+])C(=O)O1	S	8.078
C=CC1CC(S)C(=O)[OH+]1	O	7.959

CC1CC(C#N)C(=O)O1:

ion formed	atom	proton affinity (eV)
CC1CC(C#N)C(=[OH+])O1	O	8.278
CC1CC(C#[NH+])C(=O)O1	N	8.104
CC1CC(C#N)C(=O)[OH+]1	O	7.447